Computed reaction energies (isolated molecules, 298.15 K, ±2 kJ/mol)

| reaction | reaction enthalpy (kJ/mol) |
| --- | --- |
| CCC#CCBr + N = CCC#CCN + Br | 16 |
| CCC#CCBr + Cl = CCC#CCCl + Br | 12 |
| CCC#CCBr + ClCl = ClCCC#CCBr + Cl | -117 |
| CCC#CCBr + ClCl = CCC#CC(Cl)Br + Cl | -98 |
| CCC#CCBr + [H][H] = CCC=CCBr | -174 |
| CCC#CCBr + C = C#CCBr + CCC | 30 |